Computed proton affinities (gas phase, 298.15 K, ±2 kJ/mol):

CC(=O)NCOC(=O)C(N)Br

ion formed                 atom  proton affinity (kJ/mol)
CC(=[OH+])NCOC(=O)C(N)Br   O     896
CC(=O)NCOC(=O)C([NH3+])Br  N     894

CCC1CCC(B(O)OCCO)CN1

ion formed                 atom  proton affinity (kJ/mol)
CCC1CCC(B(O)OCCO)C[NH2+]1  N     1012
CCC1CCC(B(O)[OH+]CCO)CN1   O     807

O=C(CP(=O)(O)O)NCC(F)(F)F

ion formed                     atom  proton affinity (kJ/mol)
O=P(O)(O)CC(=[OH+])NCC(F)(F)F  O     882
O=C(CP(O)(O)=[OH+])NCC(F)(F)F  O     873